Bond lengths and angles (computed, gas phase, atoms numbered as in the SMILES, hydrogens last):

O[C@@H](C1CC1)[C@H](O)CS

bond	length (Å)
O1-C2	1.415
C2-C3	1.504
C3-C4	1.499
C4-C5	1.504
C2-C6	1.526
C6-O7	1.418
C6-C8	1.521
C8-S9	1.815
C5-C3	1.503
O1-H10	0.962
C2-H11	1.096
C3-H12	1.083
C4-H13	1.079
C4-H14	1.079
C5-H15	1.079
C5-H16	1.078
C6-H17	1.097
O7-H18	0.964
C8-H19	1.089
C8-H20	1.086
S9-H21	1.339

angle	value (degrees)
O1-C2-C3	109.1
O1-C2-C6	110.1
C3-C2-C6	112.8
C2-C3-C4	119.8
C2-C3-C5	120.9
C4-C3-C5	60.1
C3-C4-C5	60.0
C4-C5-C3	59.8
C2-C6-O7	105.1
C2-C6-C8	112.8
O7-C6-C8	111.2
C6-C8-S9	112.4

FC(F)(F)O[C@H]1O[C@@H]1c1ccco1

bond	length (Å)
F1-C2	1.329
C2-F3	1.317
C2-F4	1.336
C2-O5	1.350
O5-C6	1.401
C6-O7	1.394
O7-C8	1.456
C8-C9	1.461
C9:C10	1.357
C10:C11	1.431
C11:C12	1.355
C12:O13	1.359
C8-C6	1.452
O13:C9	1.360
C6-H14	1.082
C8-H15	1.082
C10-H16	1.076
C11-H17	1.075
C12-H18	1.074

angle	value (degrees)
F1-C2-F3	109.0
F1-C2-F4	107.0
F1-C2-O5	112.4
F3-C2-F4	108.5
F3-C2-O5	108.0
F4-C2-O5	111.9
C2-O5-C6	114.7
O5-C6-O7	116.1
O5-C6-C8	116.0
O7-C6-C8	61.5
C6-O7-C8	61.2
O7-C8-C9	117.6
O7-C8-C6	57.3
C9-C8-C6	122.5

CN(C)C[C@H](C(=O)NCC(F)(F)F)C(C)(C)C

bond	length (Å)
C1-N2	1.455
N2-C3	1.456
N2-C4	1.465
C4-C5	1.543
C5-C6	1.529
C6=O7	1.217
C6-N8	1.370
N8-C9	1.435
C9-C10	1.511
C10-F11	1.335
C10-F12	1.335
C10-F13	1.344
C5-C14	1.544
C14-C15	1.531
C14-C16	1.532
C14-C17	1.529
C1-H18	1.088
C1-H19	1.088
C1-H20	1.100
C3-H21	1.088
C3-H22	1.089
C3-H23	1.099
C4-H24	1.096
C4-H25	1.091
C5-H26	1.094
N8-H27	1.017
C9-H28	1.087
C9-H29	1.089
C15-H30	1.093
C15-H31	1.091
C15-H32	1.086
C16-H33	1.092
C16-H34	1.089
C16-H35	1.090
C17-H36	1.091
C17-H37	1.091
C17-H38	1.087

angle	value (degrees)
C1-N2-C3	109.7
C1-N2-C4	110.7
C3-N2-C4	110.5
N2-C4-C5	111.9
C4-C5-C6	106.8
C4-C5-C14	114.2
C6-C5-C14	115.0
C5-C6-O7	125.2
C5-C6-N8	112.5
O7-C6-N8	122.3
C6-N8-C9	119.8
N8-C9-C10	111.6
C9-C10-F11	111.0
C9-C10-F12	112.4